**Reaction enthalpies from bond strengths, computed (gas phase, 298.15 K, bond dissociation enthalpies in kJ/mol, machine-learned potential, ±2 kJ/mol)**

COc1ccc(SC)s1 + Br -> CBr + CSc1ccc(O)s1
Broken: C-O in COc1ccc(SC)s1 193, Br-H in Br 365
Formed: C-Br in CBr 294, O-H in CSc1ccc(O)s1 281
ΔH = 558 - 575 = -17 kJ/mol